Calculated positions (Å), relaxed positions (Å), forces (kJ/mol/Å, ±0.9) and work on the way back, half of force times distance (kJ/mol), distorted molecules. Atoms in the order of the SMILES, hydrogens last

## CO/C=C/CCCO

atom,x (Å),y (Å),z (Å),x0 (Å),y0 (Å),z0 (Å),Fx (kJ/mol/Å),Fy (kJ/mol/Å),Fz (kJ/mol/Å),work (kJ/mol)
C1,0.352,-3.079,0.229,0.352,-3.079,0.229,-0.6,-0.8,2.7,0.0
O2,1.437,-2.227,0.541,1.437,-2.227,0.541,-2.6,0.1,-2.7,0.0
C3,1.337,-0.958,0.084,1.337,-0.958,0.084,6.2,-5.1,5.5,0.0
C4,0.338,-0.411,-0.617,0.338,-0.411,-0.617,30.5,18.8,9.5,0.0
C5,0.373,1.017,-1.079,0.373,1.017,-1.079,268.5,137.2,100.2,0.0
C6,-0.802,1.866,-0.589,-0.802,1.866,-0.589,37.0,17.8,12.2,0.0
C7,-0.848,2.046,0.920,-0.848,2.046,0.920,-3.7,1.1,1.6,0.0
O8,-1.255,0.878,1.614,-1.255,0.878,1.614,-0.7,-1.9,0.1,0.0
H9,0.598,-4.050,0.645,0.598,-4.050,0.645,-0.6,0.4,0.0,0.0
H10,-0.574,-2.711,0.676,-0.574,-2.711,0.676,0.6,-0.1,-0.3,0.0
H11,0.221,-3.161,-0.851,0.221,-3.161,-0.851,0.6,-0.4,-1.4,0.0
H12,2.214,-0.385,0.360,2.214,-0.385,0.360,-4.1,0.9,-1.8,0.0
H13,-0.532,-0.997,-0.887,-0.532,-0.997,-0.887,-2.8,5.0,-3.4,0.0
H14,0.379,1.035,-2.172,0.379,1.035,-2.172,26.6,13.6,7.5,0.0
H15,1.591,1.617,-0.660,1.310,1.478,-0.756,-355.0,-176.7,-123.8,68.1
H16,-0.730,2.855,-1.050,-0.730,2.855,-1.050,-0.8,-2.5,0.3,0.0
H17,-1.745,1.426,-0.916,-1.745,1.426,-0.916,0.9,-8.0,-2.9,0.0
H18,-1.577,2.811,1.181,-1.577,2.811,1.181,-1.3,-0.3,-0.3,0.0
H19,0.130,2.386,1.281,0.130,2.386,1.281,0.7,-0.2,-3.5,0.0
H20,-0.630,0.184,1.390,-0.630,0.184,1.390,0.7,1.2,0.8,0.0

Sum of the work: 68.1 kJ/mol. Energy above the relaxed shape: 92.4 kJ/mol

## CC(=O)O[C@H](C)O[N+](=O)[O-]

atom,x (Å),y (Å),z (Å),x0 (Å),y0 (Å),z0 (Å),Fx (kJ/mol/Å),Fy (kJ/mol/Å),Fz (kJ/mol/Å),work (kJ/mol)
C1,0.586,0.722,-2.420,0.622,0.758,-2.510,6.3,266.3,-548.6,29.6
C2,0.875,0.193,-1.150,0.878,0.129,-1.177,84.1,-261.3,167.1,6.2
O3,1.940,-0.234,-0.776,1.937,-0.263,-0.767,40.6,45.6,18.2,-0.6
O4,-0.241,-0.002,-0.452,-0.272,0.041,-0.462,-100.1,-1.5,52.8,1.3
C5,-0.093,-0.498,0.883,-0.129,-0.426,0.873,-163.7,368.4,-126.3,16.8
C6,-0.470,-1.843,0.998,-0.364,-1.909,0.957,314.5,-634.4,-24.5,38.1
O7,-1.133,0.147,1.596,-1.172,0.181,1.613,-181.1,106.9,132.2,6.5
N8,-1.016,1.557,1.888,-0.956,1.565,1.861,582.6,-34.2,-238.3,20.6
O9,-1.919,2.111,2.362,-1.897,2.082,2.385,-131.8,8.2,54.2,-0.9
O10,0.148,1.997,1.557,0.104,2.030,1.535,-314.9,-59.9,104.3,4.8
H11,0.226,1.813,-2.305,0.252,1.770,-2.365,30.8,-165.7,-29.1,4.8
H12,1.558,0.773,-3.095,1.542,0.773,-3.083,-186.7,-11.6,156.1,2.4
H13,-0.191,0.138,-3.072,-0.145,0.196,-3.039,120.6,99.3,163.4,8.3
H14,0.838,-0.169,1.198,0.840,-0.125,1.255,166.5,1.0,92.6,2.8
H15,0.404,-2.445,0.371,0.401,-2.412,0.371,-200.5,127.2,134.1,2.4
H16,-1.392,-2.216,0.570,-1.346,-2.153,0.561,-24.1,67.4,5.3,1.5
H17,-0.312,-2.272,2.038,-0.296,-2.240,1.991,-43.0,78.2,-113.6,3.6

Sum of the work: 148.2 kJ/mol. Energy above the relaxed shape: 154.0 kJ/mol

## NC(=O)[C@H](NC(=O)O)C(=O)O

atom,x (Å),y (Å),z (Å),x0 (Å),y0 (Å),z0 (Å),Fx (kJ/mol/Å),Fy (kJ/mol/Å),Fz (kJ/mol/Å),work (kJ/mol)
N1,-1.654,0.388,-1.165,-1.662,0.397,-1.158,-149.6,75.6,-68.3,0.7
C2,-0.679,-0.478,-1.278,-0.684,-0.505,-1.246,143.2,-187.3,18.2,2.5
O3,-0.548,-1.289,-2.210,-0.573,-1.283,-2.193,-42.7,86.1,24.2,1.0
C4,0.297,-0.596,-0.079,0.294,-0.578,-0.064,32.8,90.4,45.5,1.1
N5,0.585,0.638,0.635,0.549,0.664,0.626,-361.6,42.7,47.4,6.9
C6,-0.340,1.201,1.512,-0.311,1.182,1.526,224.4,-82.0,-33.0,3.8
O7,-1.496,0.877,1.637,-1.489,0.886,1.621,-43.2,6.6,-30.8,0.1
O8,0.267,2.124,2.291,0.280,2.107,2.296,151.5,-104.7,-194.6,1.4
C9,1.703,-1.133,-0.424,1.679,-1.146,-0.449,-165.2,-208.6,-187.8,5.7
O10,2.675,-0.777,0.143,2.666,-0.753,0.117,106.8,42.6,52.6,-0.7
O11,1.678,-2.130,-1.352,1.690,-2.092,-1.361,101.1,97.0,120.8,1.9
H12,-1.891,0.806,-0.272,-1.877,0.808,-0.259,17.2,-10.7,-9.6,0.0
H13,-2.364,0.354,-1.900,-2.362,0.373,-1.878,46.9,8.2,52.1,0.7
H14,-0.159,-1.317,0.617,-0.151,-1.309,0.622,3.5,-0.6,-23.7,0.0
H15,1.526,0.828,0.784,1.535,0.847,0.765,170.0,35.3,30.4,0.8
H16,-0.392,2.433,2.848,-0.408,2.455,2.873,-186.0,105.5,174.4,4.8
H17,0.838,-2.047,-1.841,0.822,-2.053,-1.838,-49.2,3.9,-17.7,0.4

Sum of the work: 31.1 kJ/mol. Energy above the relaxed shape: 30.9 kJ/mol

## O/N=C(/CS)C1CC1

atom,x (Å),y (Å),z (Å),x0 (Å),y0 (Å),z0 (Å),Fx (kJ/mol/Å),Fy (kJ/mol/Å),Fz (kJ/mol/Å),work (kJ/mol)
O1,1.705,-2.234,0.068,1.677,-2.176,0.030,-169.9,137.0,-89.2,8.0
N2,1.442,-1.248,1.035,1.414,-1.196,1.003,-286.1,253.0,-146.4,12.9
C3,0.486,-0.378,0.571,0.525,-0.365,0.605,401.1,-161.9,428.7,14.1
C4,0.153,0.741,1.542,0.180,0.707,1.588,183.6,-365.2,240.7,14.2
S5,-1.305,0.348,2.508,-1.374,0.381,2.480,-91.1,2.3,-37.4,3.7
C6,-0.096,-0.428,-0.691,-0.131,-0.428,-0.718,-143.9,-85.6,-264.0,6.1
C7,-1.146,0.578,-1.125,-1.183,0.568,-1.131,-1.6,76.7,145.0,-0.8
C8,0.233,0.663,-1.674,0.182,0.647,-1.736,-321.1,-424.9,-444.3,25.4
H9,2.366,-2.700,0.501,2.327,-2.725,0.475,175.2,-143.7,98.3,-2.9
H10,0.948,0.790,2.360,0.945,0.737,2.360,-76.5,-5.1,-125.4,0.2
H11,0.096,1.632,1.084,0.130,1.685,1.112,-32.1,306.0,-147.3,5.5
H12,-2.139,0.209,1.444,-2.153,0.267,1.401,20.3,3.2,47.8,-1.1
H13,-0.234,-1.426,-1.124,-0.227,-1.426,-1.118,25.7,47.4,20.9,0.2
H14,-1.432,1.363,-0.397,-1.461,1.345,-0.436,12.8,-63.2,-54.5,1.4
H15,-1.959,0.184,-1.691,-1.992,0.197,-1.740,-21.2,-3.9,-44.6,1.4
H16,0.290,0.363,-2.801,0.320,0.329,-2.758,28.8,52.0,226.8,4.4
H17,0.791,1.407,-1.393,0.822,1.455,-1.417,296.2,376.1,145.1,11.9

Sum of the work: 104.7 kJ/mol. Energy above the relaxed shape: 102.7 kJ/mol

## C#CC/C=C/N[C@H](C=C)C(C)C

atom,x (Å),y (Å),z (Å),x0 (Å),y0 (Å),z0 (Å),Fx (kJ/mol/Å),Fy (kJ/mol/Å),Fz (kJ/mol/Å),work (kJ/mol)
C1,-3.555,2.903,-1.227,-3.521,2.841,-1.232,438.1,59.4,-31.5,5.7
C2,-2.309,3.158,-1.244,-2.366,3.172,-1.138,-742.1,-107.8,34.8,22.2
C3,-0.998,3.592,-1.052,-0.963,3.567,-1.027,282.5,-82.9,119.7,7.5
C4,-0.048,2.417,-0.637,-0.030,2.440,-0.669,318.1,682.3,-107.8,12.4
C5,-0.397,1.229,-0.457,-0.409,1.167,-0.514,-158.1,-673.2,73.3,19.7
N6,0.420,0.073,-0.254,0.438,0.091,-0.287,78.5,181.8,-35.9,2.9
C7,-0.089,-1.072,0.453,-0.064,-1.041,0.470,-82.1,9.7,83.7,-0.2
C8,-0.101,-0.864,1.989,-0.092,-0.827,1.962,117.9,326.2,-62.9,7.4
C9,0.314,0.352,2.546,0.251,0.296,2.589,-168.7,-473.8,134.9,21.5
C10,0.736,-2.328,0.077,0.706,-2.324,0.112,-223.2,-37.4,81.5,4.7
C11,0.463,-2.783,-1.348,0.471,-2.714,-1.340,166.6,330.3,20.4,12.1
C12,2.159,-2.196,0.413,2.197,-2.196,0.407,336.6,141.6,-66.1,6.6
H13,-4.574,2.565,-1.349,-4.541,2.560,-1.318,61.7,24.0,7.8,1.1
H14,-0.636,4.017,-1.946,-0.657,4.017,-1.975,57.1,24.3,-136.2,1.4
H15,-0.856,4.426,-0.363,-0.887,4.361,-0.280,-52.0,-20.5,40.2,3.1
H16,1.068,2.747,-0.596,1.015,2.710,-0.559,-191.6,-69.4,4.6,6.4
H17,-1.427,0.905,-0.563,-1.453,0.897,-0.617,-18.4,34.1,5.1,0.0
H18,1.371,0.367,0.030,1.375,0.361,-0.024,-81.4,-60.5,-16.9,0.5
H19,-1.174,-1.214,0.149,-1.097,-1.193,0.138,112.5,5.4,8.5,4.3
H20,-0.465,-1.680,2.573,-0.426,-1.680,2.547,1.5,-35.5,53.8,-0.7
H21,0.541,1.202,2.034,0.565,1.176,2.045,68.9,179.1,-160.6,-2.4
H22,0.330,0.447,3.637,0.205,0.367,3.666,-10.0,-9.4,-38.3,0.4
H23,0.343,-3.126,0.732,0.301,-3.111,0.754,1.2,18.8,-2.2,0.1
H24,-0.552,-2.841,-1.530,-0.592,-2.840,-1.547,-208.0,-47.5,-24.5,4.3
H25,0.967,-3.662,-1.583,0.976,-3.651,-1.575,78.7,-143.9,-46.6,-0.6
H26,0.811,-1.930,-1.990,0.855,-1.942,-2.006,-6.1,-90.7,18.4,0.3
H27,2.423,-1.899,1.484,2.381,-1.887,1.436,-60.2,-35.2,-143.4,4.5
H28,2.758,-1.457,-0.331,2.663,-1.471,-0.263,-141.1,-134.5,160.8,13.1
H29,2.617,-3.165,0.198,2.698,-3.150,0.246,23.2,5.1,25.2,1.6

Sum of the work: 160.1 kJ/mol. Energy above the relaxed shape: 160.1 kJ/mol

## C#C[C@H]1NC(=O)[C@H]1NC(C)=O

atom,x (Å),y (Å),z (Å),x0 (Å),y0 (Å),z0 (Å),Fx (kJ/mol/Å),Fy (kJ/mol/Å),Fz (kJ/mol/Å),work (kJ/mol)
C1,-0.797,1.165,2.333,-0.616,1.244,2.378,-38.0,123.3,72.3,3.1
C2,0.009,0.407,1.889,0.081,0.370,1.926,64.3,-181.6,-57.3,4.6
C3,0.678,-0.777,1.419,0.911,-0.688,1.373,1000.7,1443.3,-518.8,192.7
N4,0.373,-1.896,1.647,0.432,-2.052,1.642,-606.4,-1565.5,10.1,104.2
C5,-0.024,-2.397,0.307,0.031,-2.313,0.360,463.7,1075.9,429.8,69.3
O6,-0.460,-3.275,-0.177,-0.602,-3.199,-0.144,-434.6,-913.1,-387.3,-10.2
C7,0.624,-1.013,-0.296,0.668,-1.008,-0.147,-594.2,230.8,487.1,23.8
N8,-0.174,0.024,-0.951,-0.200,-0.177,-0.906,-522.0,-947.9,262.8,108.0
C9,0.255,1.095,-1.584,0.257,1.007,-1.406,-580.3,-562.3,244.9,46.0
C10,-0.874,1.650,-2.085,-0.754,1.844,-2.141,115.2,976.4,-454.7,114.4
O11,1.340,1.196,-1.323,1.414,1.349,-1.247,1160.1,518.7,-54.6,80.5
H12,-1.150,1.949,2.926,-1.220,2.016,2.786,-68.0,58.2,22.7,2.7
H13,1.994,-0.666,1.507,1.957,-0.536,1.629,-287.2,75.8,30.9,12.1
H14,0.278,-2.381,2.486,0.167,-2.492,2.508,-14.3,-70.9,141.7,6.3
H15,1.497,-1.309,-0.601,1.613,-1.152,-0.665,497.2,-61.4,-215.0,30.9
H16,-1.174,-0.422,-0.931,-1.169,-0.426,-0.989,207.5,189.3,-62.0,1.9
H17,-0.147,2.504,-2.924,-0.298,2.219,-3.054,-272.9,-240.6,66.9,50.5
H18,-1.841,1.295,-2.196,-1.662,1.296,-2.383,-93.5,-143.8,-110.5,1.9
H19,-1.054,2.599,-1.574,-1.010,2.699,-1.518,2.6,-4.4,91.0,2.4

Sum of the work: 845.1 kJ/mol. Energy above the relaxed shape: 850.6 kJ/mol